**Computed deprotonation enthalpies (isolated molecules, 298.15 K, from a machine-learned potential, ±2 kJ/mol)**

CC(=O)NC1CC(C(C)(C)C)OC1=O:

ion formed,atom,deprotonation enthalpy (kJ/mol)
CC(=O)[N-]C1CC(C(C)(C)C)OC1=O,N,1465
CC(=O)N[C-]1CC(C(C)(C)C)OC1=O,C,1491
[CH2-]C(=O)NC1CC(C(C)(C)C)OC1=O,C,1545

NCC1=CCCS1(=O)=O:

ion formed,atom,deprotonation enthalpy (kJ/mol)
NCC1=CC[CH-]S1(=O)=O,C,1542
[NH-]CC1=CCCS1(=O)=O,N,1600

CS(=O)(=O)C1CC1Br:

ion formed,atom,deprotonation enthalpy (kJ/mol)
CS(=O)(=O)[C-]1CC1Br,C,1505
[CH2-]S(=O)(=O)C1CC1Br,C,1507

OCCC(Br)CC1CC1:

ion formed,atom,deprotonation enthalpy (kJ/mol)
[O-]CCC(Br)CC1CC1,O,1527

CC(=O)ONC(=S)NC(C)C:

ion formed,atom,deprotonation enthalpy (kJ/mol)
CC(=O)O[N-]C(=S)NC(C)C,N,1392
CC(=O)ONC(=S)[N-]C(C)C,N,1405
[CH2-]C(=O)ONC(=S)NC(C)C,C,1467